Computed bond lengths and angles (isolated molecules, atoms numbered as in the SMILES, hydrogens last)

CC(C)(C)[C@@H]1C[C@H](CO)C(=O)O1:

bond: length (Å)
- C1-C2: 1.528
- C2-C3: 1.527
- C2-C4: 1.527
- C2-C5: 1.527
- C5-C6: 1.527
- C6-C7: 1.522
- C7-C8: 1.521
- C8-O9: 1.408
- C7-C10: 1.515
- C10=O11: 1.203
- C10-O12: 1.345
- O12-C5: 1.450

angle: value (degrees)
- C1-C2-C3: 109.5
- C1-C2-C4: 109.3
- C1-C2-C5: 108.4
- C3-C2-C4: 110.1
- C3-C2-C5: 107.8
- C4-C2-C5: 111.7
- C2-C5-C6: 117.9
- C2-C5-O12: 109.3
- C6-C5-O12: 104.5
- C5-C6-C7: 102.3
- C6-C7-C8: 116.5
- C6-C7-C10: 102.1
- C8-C7-C10: 111.2
- C7-C8-O9: 111.9

CC(C)(C)[C@@H]1C[C@@H](Cc2ccccc2)OC1=O:

bond: length (Å)
- C1-C2: 1.529
- C2-C3: 1.529
- C2-C4: 1.528
- C2-C5: 1.542
- C5-C6: 1.528
- C6-C7: 1.530
- C7-C8: 1.529
- C8-C9: 1.503
- C9:C10: 1.396
- C10:C11: 1.390
- C11:C12: 1.391
- C12:C13: 1.391
- C13:C14: 1.391
- C7-O15: 1.439
- O15-C16: 1.357
- C16=O17: 1.198
- C16-C5: 1.522
- C14:C9: 1.395

angle: value (degrees)
- C1-C2-C3: 108.5
- C1-C2-C4: 109.4
- C1-C2-C5: 109.5
- C3-C2-C4: 109.7
- C3-C2-C5: 108.3
- C4-C2-C5: 111.4
- C2-C5-C6: 116.5
- C2-C5-C16: 114.8
- C6-C5-C16: 102.8
- C5-C6-C7: 104.1
- C6-C7-C8: 115.3
- C6-C7-O15: 105.2
- C8-C7-O15: 109.5
- C7-C8-C9: 113.4

CC(C)(C)[C@@H]1C[C@@H](N)OC1=O:

bond: length (Å)
- C1-C2: 1.529
- C2-C3: 1.529
- C2-C4: 1.528
- C2-C5: 1.550
- C5-C6: 1.528
- C6-C7: 1.524
- C7-N8: 1.418
- C7-O9: 1.459
- O9-C10: 1.353
- C10=O11: 1.198
- C10-C5: 1.523

angle: value (degrees)
- C1-C2-C3: 108.2
- C1-C2-C4: 109.5
- C1-C2-C5: 108.5
- C3-C2-C4: 109.2
- C3-C2-C5: 110.0
- C4-C2-C5: 111.4
- C2-C5-C6: 115.8
- C2-C5-C10: 112.6
- C6-C5-C10: 102.3
- C5-C6-C7: 105.0
- C6-C7-N8: 112.8
- C6-C7-O9: 104.6
- N8-C7-O9: 112.4
- C7-O9-C10: 111.5

CC(C)(C)[C@@H]1C[C@H](N)OC1=O:

bond: length (Å)
- C1-C2: 1.529
- C2-C3: 1.529
- C2-C4: 1.528
- C2-C5: 1.539
- C5-C6: 1.524
- C6-C7: 1.517
- C7-N8: 1.416
- C7-O9: 1.462
- O9-C10: 1.354
- C10=O11: 1.198
- C10-C5: 1.525

angle: value (degrees)
- C1-C2-C3: 108.7
- C1-C2-C4: 109.4
- C1-C2-C5: 108.3
- C3-C2-C4: 109.4
- C3-C2-C5: 109.6
- C4-C2-C5: 111.3
- C2-C5-C6: 117.2
- C2-C5-C10: 115.5
- C6-C5-C10: 101.9
- C5-C6-C7: 103.3
- C6-C7-N8: 113.5
- C6-C7-O9: 104.0
- N8-C7-O9: 112.3
- C7-O9-C10: 110.9

CC(C)(C)[C@@H]1C[C@@H](O)OC1=O:

bond: length (Å)
- C1-C2: 1.529
- C2-C3: 1.529
- C2-C4: 1.528
- C2-C5: 1.540
- C5-C6: 1.527
- C6-C7: 1.515
- C7-O8: 1.396
- C7-O9: 1.427
- O9-C10: 1.367
- C10=O11: 1.195
- C10-C5: 1.523

angle: value (degrees)
- C1-C2-C3: 108.7
- C1-C2-C4: 109.5
- C1-C2-C5: 108.3
- C3-C2-C4: 109.4
- C3-C2-C5: 109.6
- C4-C2-C5: 111.4
- C2-C5-C6: 116.9
- C2-C5-C10: 114.9
- C6-C5-C10: 102.2
- C5-C6-C7: 102.3
- C6-C7-O8: 108.3
- C6-C7-O9: 105.3
- O8-C7-O9: 110.4
- C7-O9-C10: 110.1

CC(C)(C)[C@@H]1C[C@@H](S(C)(=O)=O)OC1=O:

bond: length (Å)
- C1-C2: 1.529
- C2-C3: 1.528
- C2-C4: 1.529
- C2-C5: 1.542
- C5-C6: 1.529
- C6-C7: 1.526
- C7-S8: 1.805
- S8-C9: 1.762
- S8=O10: 1.434
- S8=O11: 1.435
- C7-O12: 1.413
- O12-C13: 1.381
- C13=O14: 1.191
- C13-C5: 1.519

angle: value (degrees)
- C1-C2-C3: 109.6
- C1-C2-C4: 108.6
- C1-C2-C5: 108.1
- C3-C2-C4: 109.4
- C3-C2-C5: 111.5
- C4-C2-C5: 109.5
- C2-C5-C6: 116.1
- C2-C5-C13: 114.7
- C6-C5-C13: 103.2
- C5-C6-C7: 103.1
- C6-C7-S8: 109.7
- C6-C7-O12: 107.1
- S8-C7-O12: 109.4
- C7-S8-C9: 103.5